**Conformers, computed (isolated molecules, atoms numbered as in the SMILES, hydrogens last, from a machine-learned potential, ±0.004 eV)**

O=C(O)[C@@H]1C=C[C@H](CO)C=C1

conformer: shape, energy above the lowest (eV)
1: O1-C2-O3-H12 2°; O1-C2-C4-C5 24°; C6-C7-C8-O9 -69°; C7-C8-O9-H19 46°; hydrogen bond O9-H···O1 2.16 Å, 0.000
2: O1-C2-O3-H12 180°; O1-C2-C4-C5 -117°; C6-C7-C8-O9 -62°; C7-C8-O9-H19 180°; hydrogen bond O3-H···O9 1.85 Å, 0.017
3: O1-C2-O3-H12 3°; O1-C2-C4-C5 -91°; C6-C7-C8-O9 -56°; C7-C8-O9-H19 -37°, 0.047
4: O1-C2-O3-H12 -1°; O1-C2-C4-C5 118°; C6-C7-C8-O9 63°; C7-C8-O9-H19 -174°, 0.096
5: O1-C2-O3-H12 1°; O1-C2-C4-C5 7°; C6-C7-C8-O9 61°; C7-C8-O9-H19 -78°, 0.099

O=C(O)[C@@H]1C=C[C@@H](CO)C=C1

1: O1-C2-O3-H12 -1°; O1-C2-C4-C5 120°; C6-C7-C8-O9 62°; C7-C8-O9-H19 50°, 0.000
2: O1-C2-O3-H12 1°; O1-C2-C4-C5 1°; C6-C7-C8-O9 -172°; C7-C8-O9-H19 -176°, 0.026
3: O1-C2-O3-H12 1°; O1-C2-C4-C5 2°; C6-C7-C8-O9 -174°; C7-C8-O9-H19 70°, 0.035
4: O1-C2-O3-H12 1°; O1-C2-C4-C5 5°; C6-C7-C8-O9 63°; C7-C8-O9-H19 179°, 0.076
5: O1-C2-O3-H12 -179°; O1-C2-C4-C5 -90°; C6-C7-C8-O9 64°; C7-C8-O9-H19 -53°, 0.123

O=C(O)[C@@H]1C=C[C@@H](Cc2ccccc2)C=C1

1: O1-C2-O3-H17 1°; O1-C2-C4-C5 -1°; C6-C7-C8-C9 63°; C7-C8-C9-C10 -88°, 0.000
2: O1-C2-O3-H17 1°; O1-C2-C4-C5 -2°; C6-C7-C8-C9 63°; C7-C8-C9-C10 91°, 0.001
3: O1-C2-O3-H17 -1°; O1-C2-C4-C5 122°; C6-C7-C8-C9 -62°; C7-C8-C9-C10 -75°, 0.006
4: O1-C2-O3-H17 -1°; O1-C2-C4-C5 125°; C6-C7-C8-C9 -174°; C7-C8-C9-C10 76°, 0.010

O=C(O)[C@@H]1C=C[C@H](OC(F)(F)F)C=C1

1: O1-C2-O3-H15 1°; O1-C2-C4-C5 -2°; C6-C7-O8-C9 111°; C7-O8-C9-F10 62°, 0.000
2: O1-C2-O3-H15 -1°; O1-C2-C4-C5 132°; C6-C7-O8-C9 -48°; C7-O8-C9-F10 -44°, 0.087
3: O1-C2-O3-H15 180°; O1-C2-C4-C5 -117°; C6-C7-O8-C9 120°; C7-O8-C9-F10 -60°, 0.136
4: O1-C2-O3-H15 180°; O1-C2-C4-C5 -111°; C6-C7-O8-C9 -49°; C7-O8-C9-F10 73°, 0.176
5: O1-C2-O3-H15 -178°; O1-C2-C4-C5 9°; C6-C7-O8-C9 109°; C7-O8-C9-F10 -178°, 0.268

O=C(O)[C@@H]1C=C[C@H](Oc2ccccc2)C=C1

1: O1-C2-O3-H17 -1°; O1-C2-C4-C5 129°; C6-C7-O8-C9 160°; C7-O8-C9-C10 179°, 0.000
2: O1-C2-O3-H17 1°; O1-C2-C4-C5 0°; C6-C7-O8-C9 161°; C7-O8-C9-C10 -2°, 0.001
3: O1-C2-O3-H17 -1°; O1-C2-C4-C5 107°; C6-C7-O8-C9 -56°; C7-O8-C9-C10 163°, 0.022
4: O1-C2-O3-H17 -1°; O1-C2-C4-C5 109°; C6-C7-O8-C9 -53°; C7-O8-C9-C10 -26°, 0.023
5: O1-C2-O3-H17 2°; O1-C2-C4-C5 18°; C6-C7-O8-C9 -68°; C7-O8-C9-C10 11°, 0.023

O=C(O)[C@@H]1C=C[C@@H](Oc2ccccc2)C=C1

1: O1-C2-O3-H17 -1°; O1-C2-C4-C5 122°; C6-C7-O8-C9 -79°; C7-O8-C9-C10 -179°, 0.000
2: O1-C2-O3-H17 1°; O1-C2-C4-C5 7°; C6-C7-O8-C9 -78°; C7-O8-C9-C10 -179°, 0.000
3: O1-C2-O3-H17 0°; O1-C2-C4-C5 -1°; C6-C7-O8-C9 63°; C7-O8-C9-C10 -178°, 0.052
4: O1-C2-O3-H17 1°; O1-C2-C4-C5 6°; C6-C7-O8-C9 -163°; C7-O8-C9-C10 -125°, 0.058